Bonds broken and formed, computed (gas phase, 298.15 K, bond dissociation enthalpies in kcal/mol, ±0.5 kcal/mol):

O=C(O)C1CCO1 + chlorine (ClCl) → O=C(O)Cl + ClC1CCO1
Broken: C-C in O=C(O)C1CCO1 88.4, Cl-Cl in chlorine (ClCl) 57.8
Formed: C-Cl in O=C(O)Cl 84.1, C-Cl in ClC1CCO1 84.4
ΔH = 146.2 - 168.5 = -22.3 kcal/mol